Acidities of C=C(C)CC(N)O, calculated (isolated molecules, 298.15 K, ±1.8 kJ/mol)

ion formed: atom, deprotonation enthalpy (kJ/mol)
- C=C(C)CC(N)[O-]: O, 1536.0
- C=C(C)CC([NH-])O: N, 1595.2